**Bond lengths and angles (computed, gas phase, atoms numbered as in the SMILES, hydrogens last)**

CC(C)C[C@H](O)CCc1ccccc1:

bond	length (Å)
C1-C2	1.524
C2-C3	1.525
C2-C4	1.529
C4-C5	1.522
C5-O6	1.430
C5-C7	1.515
C7-C8	1.531
C8-C9	1.505
C9:C10	1.394
C10:C11	1.392
C11:C12	1.390
C12:C13	1.392
C13:C14	1.390
C14:C9	1.396

angle	value (degrees)
C1-C2-C3	110.4
C1-C2-C4	109.5
C3-C2-C4	112.1
C2-C4-C5	116.1
C4-C5-O6	110.2
C4-C5-C7	112.8
O6-C5-C7	106.2
C5-C7-C8	113.2
C7-C8-C9	112.0
C8-C9-C10	121.0
C8-C9-C14	120.5
C10-C9-C14	118.5
C9-C10-C11	120.8
C10-C11-C12	120.2

C/N=C(\Cc1ccc(F)cc1)OC:

bond	length (Å)
C1-N2	1.451
N2=C3	1.265
C3-C4	1.507
C4-C5	1.511
C5:C6	1.392
C6:C7	1.392
C7:C8	1.381
C8-F9	1.344
C8:C10	1.384
C10:C11	1.389
C3-O12	1.353
O12-C13	1.426
C11:C5	1.396

angle	value (degrees)
C1-N2-C3	118.8
N2-C3-C4	128.9
N2-C3-O12	120.7
C4-C3-O12	110.4
C3-C4-C5	111.5
C4-C5-C6	120.9
C4-C5-C11	120.3
C6-C5-C11	118.8
C5-C6-C7	121.2
C6-C7-C8	118.4
C7-C8-F9	119.0
C7-C8-C10	122.2
F9-C8-C10	118.8
C8-C10-C11	118.6

CC(=O)c1nnccc1OC(F)(F)F:

bond	length (Å)
C1-C2	1.501
C2=O3	1.210
C2-C4	1.510
C4:N5	1.331
N5:N6	1.328
N6:C7	1.328
C7:C8	1.392
C8:C9	1.377
C9-O10	1.366
O10-C11	1.356
C11-F12	1.331
C11-F13	1.332
C11-F14	1.312
C9:C4	1.406

angle	value (degrees)
C1-C2-O3	123.0
C1-C2-C4	116.6
O3-C2-C4	120.4
C2-C4-N5	114.5
C2-C4-C9	123.7
N5-C4-C9	121.8
C4-N5-N6	121.5
N5-N6-C7	118.2
N6-C7-C8	124.5
C7-C8-C9	116.7
C8-C9-O10	125.5
C8-C9-C4	117.4
O10-C9-C4	117.1
C9-O10-C11	119.9